Calculated positions (Å) and forces (eV/Å, ±0.009), a distorted molecule. Atoms in the order of the SMILES, hydrogens last

N#Cc1ccc(C/C(O)=C\CF)cc1

Energy above the relaxed shape: 2.361 eV

Positions:
N1 -2.585 2.688 -4.233
C2 -1.966 2.141 -3.408
C3 -1.170 1.644 -2.316
C4 -0.751 0.387 -2.220
C5 0.086 -0.035 -1.246
C6 0.333 0.803 -0.166
C7 1.134 0.192 1.069
C8 0.241 -0.718 1.933
O9 -0.717 -0.133 2.563
C10 0.372 -2.044 1.872
C11 1.426 -2.855 1.189
F12 0.941 -3.257 -0.027
C13 -0.150 2.051 -0.057
C14 -0.890 2.519 -1.186
H15 -0.971 -0.377 -3.151
H16 0.350 -1.056 -1.156
H17 1.438 1.061 1.669
H18 1.980 -0.310 0.656
H19 -1.260 -0.602 2.976
H20 -0.222 -2.583 2.566
H21 1.727 -3.778 1.689
H22 2.269 -2.262 0.971
H23 0.009 2.701 0.635
H24 -1.312 3.616 -1.201

Forces:
N1 0.473 -0.641 0.586
C2 -0.264 0.728 -0.291
C3 -0.950 4.114 1.899
C4 0.205 -4.684 -4.577
C5 -0.277 0.187 1.662
C6 1.901 -2.857 2.492
C7 -2.151 1.493 -0.287
C8 2.845 -1.253 -3.078
O9 5.253 8.671 -3.983
C10 0.850 -0.803 0.981
C11 -0.797 0.265 0.459
F12 -0.476 -0.547 -1.379
C13 -2.741 -1.131 -6.775
C14 -0.895 1.287 -0.586
H15 0.405 1.993 2.505
H16 0.490 -0.799 -0.179
H17 0.180 -0.374 -0.040
H18 0.531 -0.465 0.143
H19 -6.832 -6.606 5.231
H20 -0.850 -0.629 0.329
H21 -0.166 0.392 0.380
H22 1.233 0.573 -0.034
H23 1.108 3.445 4.571
H24 0.925 -2.361 -0.027